Bonds broken and formed, calculated (isolated molecules, 298.15 K, bond dissociation enthalpies in kJ/mol, ±2 kJ/mol):

CCCS(=O)(=O)NCC(C)C + ClCl (chlorine) → Cl (hydrogen chloride) + CCCS(=O)(=O)NCC(C)CCl
Broken: H-C in CCCS(=O)(=O)NCC(C)C 424.9, Cl-Cl in ClCl (chlorine) 242.0
Formed: H-Cl in Cl (hydrogen chloride) 431.1, C-Cl in CCCS(=O)(=O)NCC(C)CCl 356.3
ΔH = 666.9 - 787.4 = -120.5 kJ/mol